Bonds broken and formed, computed (isolated molecules, 298.15 K, bond dissociation enthalpies in kcal/mol, machine-learned potential, ±0.5 kcal/mol)

Cc1ccc(C#[N+][O-])cc1 + ClCl (chlorine) -> Cl (hydrogen chloride) + Cc1ccc(C#[N+][O-])cc1Cl; broken H-C in Cc1ccc(C#[N+][O-])cc1 113.0, Cl-Cl in ClCl (chlorine) 57.8; formed H-Cl in Cl (hydrogen chloride) 103.0, C-Cl in Cc1ccc(C#[N+][O-])cc1Cl 97.0; ΔH 170.8 - 200.0 = -29.2 kcal/mol

N#CC#[N+][O-] + N (ammonia) -> N#CN + C#[N+][O-]; broken C-C in N#CC#[N+][O-] 117.9, N-H in N (ammonia) 107.2; formed C-N in N#CN 116.9, C-H in C#[N+][O-] 104.7; ΔH 225.1 - 221.6 = 3.5 kcal/mol